Deprotonation enthalpies (computed, gas phase, 298.15 K, ±0.5 kcal/mol)

CS(=O)(=O)COC(=O)CC(N)=O

{"ion_formed": "CS(=O)(=O)COC(=O)[CH-]C(N)=O", "atom": "C", "deprotonation_enthalpy_kcal_per_mol": 329.9}
{"ion_formed": "CS(=O)(=O)COC(=O)CC([NH-])=O", "atom": "N", "deprotonation_enthalpy_kcal_per_mol": 342.7}
{"ion_formed": "[CH2-]S(=O)(=O)COC(=O)CC(N)=O", "atom": "C", "deprotonation_enthalpy_kcal_per_mol": 348.9}
{"ion_formed": "CS(=O)(=O)[CH-]OC(=O)CC(N)=O", "atom": "C", "deprotonation_enthalpy_kcal_per_mol": 352.4}

N#CCC(=O)C=CCBr

{"ion_formed": "N#C[CH-]C(=O)C=CCBr", "atom": "C", "deprotonation_enthalpy_kcal_per_mol": 328.8}